# Calculated electron affinities of radicals (isolated molecules, 298.15 K, ±0.6 kcal/mol)

| radical | anion | electron affinity (kcal/mol) |
| --- | --- | --- |
| O=C([CH]Br)Nc1cccc(O)c1 | O=C([CH-]Br)Nc1cccc(O)c1 | 52.0 |
| O=C(CBr)[N]c1cccc(O)c1 | O=C(CBr)[N-]c1cccc(O)c1 | 70.3 |
| [O]c1cccc(NC(=O)CBr)c1 | O=C(CBr)Nc1cccc([O-])c1 | 60.7 |
| [CH2]C(=O)Oc1cc(C(C)(C)C)no1 | [CH2-]C(=O)Oc1cc(C(C)(C)C)no1 | 59.7 |
| [NH]CCC(=O)c1cccc(C(=O)O)c1 | [NH-]CCC(=O)c1cccc(C(=O)O)c1 | 33.8 |
| NC[CH]C(=O)c1cccc(C(=O)O)c1 | NC[CH-]C(=O)c1cccc(C(=O)O)c1 | 53.6 |
| NCCC(=O)c1cccc(C([O])=O)c1 | NCCC(=O)c1cccc(C(=O)[O-])c1 | 90.3 |
| CN(C)CC([NH])CN(C)C | CN(C)CC([NH-])CN(C)C | 21.5 |